Computed effects of one substituent (isolated molecules, 298.15 K, machine-learned potential, ±0.02 eV)

**Bond dissociation enthalpy**

substituent: molecule | product | bond dissociation enthalpy (eV)
- ethynyl: C#CCCC(C)OOC | C#C[CH]CC(C)OOC + [H] | 3.897
- amino: COOC(C)CCN | COOC(C)C[CH]N + [H] | 3.930
- mercapto: COOC(C)CCS | COOC(C)C[CH]S + [H] | 4.073
- carbamoyl: COOC(C)CCC(N)=O | COOC(C)C[CH]C(N)=O + [H] | 4.114
- chloro: COOC(C)CCCl | COOC(C)C[CH]Cl + [H] | 4.252
- acetoxy: COOC(C)CCOC(C)=O | COOC(C)C[CH]OC(C)=O + [H] | 4.272
- methyl: CCCC(C)OOC | C[CH]CC(C)OOC + [H] | 4.294
- H: CCC(C)OOC | [CH2]CC(C)OOC + [H] | 4.396

- 4-chlorophenyl: CC(=O)OCNC(=O)C(N)c1ccc(Cl)cc1 | CC(=O)OCN[C]=O + N[CH]c1ccc(Cl)cc1 | 3.057
- nitro: CC(=O)OCNC(=O)C(N)[N+](=O)[O-] | CC(=O)OCN[C]=O + N[CH][N+](=O)[O-] | 3.108
- phenyl: CC(=O)OCNC(=O)C(N)c1ccccc1 | CC(=O)OCN[C]=O + N[CH]c1ccccc1 | 3.113
- mercapto: CC(=O)OCNC(=O)C(N)S | CC(=O)OCN[C]=O + N[CH]S | 3.437
- methylthio: CSC(N)C(=O)NCOC(C)=O | CS[CH]N + CC(=O)OCN[C]=O | 3.484
- tert-butyl: CC(=O)OCNC(=O)C(N)C(C)(C)C | CC(=O)OCN[C]=O + CC(C)(C)[CH]N | 3.561
- methyl: CC(=O)OCNC(=O)C(C)N | CC(=O)OCN[C]=O + C[CH]N | 3.586
- H: CC(=O)OCNC(=O)CN | CC(=O)OCN[C]=O + [CH2]N | 3.590
- chloro: CC(=O)OCNC(=O)C(N)Cl | CC(=O)OCN[C]=O + N[CH]Cl | 3.598
- amino: CC(=O)OCNC(=O)C(N)N | CC(=O)OCN[C]=O + N[CH]N | 3.622
- trifluoromethoxy: CC(=O)OCNC(=O)C(N)OC(F)(F)F | CC(=O)OCN[C]=O + N[CH]OC(F)(F)F | 3.655
- hydroxy: CC(=O)OCNC(=O)C(N)O | CC(=O)OCN[C]=O + N[CH]O | 3.799

**Proton affinity**

substituent: molecule | product | proton affinity (eV)
- carboxy: O=C(O)c1nc2ccc(CO)cc2[nH]1 | O=C(O)c1[nH]c2cc(CO)ccc2[nH+]1 | 9.721
- chloro: OCc1ccc2nc(Cl)[nH]c2c1 | OCc1ccc2[nH+]c(Cl)[nH]c2c1 | 9.748
- methoxy: COc1nc2ccc(CO)cc2[nH]1 | COc1[nH]c2cc(CO)ccc2[nH+]1 | 9.932
- acetamido: CC(=O)Nc1nc2ccc(CO)cc2[nH]1 | CC(=O)Nc1[nH]c2cc(CO)ccc2[nH+]1 | 10.002
- acetoxy: CC(=O)Oc1nc2ccc(CO)cc2[nH]1 | CC(=O)Oc1[nH]c2cc(CO)ccc2[nH+]1 | 10.034
- vinyl: C=Cc1nc2ccc(CO)cc2[nH]1 | C=Cc1[nH]c2cc(CO)ccc2[nH+]1 | 10.116
- methyl: Cc1nc2ccc(CO)cc2[nH]1 | Cc1[nH]c2cc(CO)ccc2[nH+]1 | 10.154
- cyclopropyl: OCc1ccc2nc(C3CC3)[nH]c2c1 | OCc1ccc2[nH+]c(C3CC3)[nH]c2c1 | 10.202
- ethyl: CCc1nc2ccc(CO)cc2[nH]1 | CCc1[nH]c2cc(CO)ccc2[nH+]1 | 10.222
- phenyl: OCc1ccc2nc(-c3ccccc3)[nH]c2c1 | OCc1ccc2[nH+]c(-c3ccccc3)[nH]c2c1 | 10.232
- isopropyl: CC(C)c1nc2ccc(CO)cc2[nH]1 | CC(C)c1[nH]c2cc(CO)ccc2[nH+]1 | 10.251
- aminomethyl: NCc1nc2ccc(CO)cc2[nH]1 | NCc1[nH]c2cc(CO)ccc2[nH+]1 | 10.253